Enthalpies of isomers, computed (gas phase, 298.15 K)

C7H12BrF (±0.008 eV)

isomer: ΔH relative to the lowest isomer listed (eV)
- CC[C@@]1(Br)CC[C@H]1CF: 0.011
- CC[C@@]1(Br)CC[C@@H]1CF: 0.000

C16H16O (±0.03 eV)

- C1=C[C@@H](c2ccco2)[C@H](c2ccccc2)CC1: 0.675
- c1ccc(COc2ccc3c(c2)CCC3)cc1: 0.000

C7H12O3S2 (±0.01 eV)

- C[S@@](=O)/C=C(\C1CC1)S(C)(=O)=O: 0.014
- C[S@@](=O)/C=C(/C1CC1)S(C)(=O)=O: 0.000

C12H13N5O3S2 (±0.04 eV)

- O=C(Oc1cnns1)c1cscc1/N=N/[C@@H]1CCC[C@H]1NO: 2.778
- CSc1cc(/N=N/c2nccnn2)c(S(C)(=O)=O)cc1CO: 2.076
- O=S(=O)(Nc1ccc2c(c1)CCCS2)c1nc(/C=N/O)n[nH]1: 0.801
- O=S(=O)(C[C@@H]1Cc2nncnc2S[C@H]1O)Nc1ccncc1: 0.000

C14H21Br (±0.03 eV)

- Cc1ccc([C@@H](Br)CCC(C)(C)C)cc1: 0.039
- Cc1ccc(CC[C@@H](Br)C(C)(C)C)cc1: 0.000

C7H6N6OS (±0.03 eV)

- Cc1cnc(NC(=O)c2cnsn2)nn1: 0.477
- O=C(Nc1ccsn1)Nc1nccnn1: 0.000